Electron affinities of radicals (computed, isolated molecules, 298.15 K, ±2 kJ/mol):

radical	anion	electron affinity (kJ/mol)
[C]#Cc1csc(NC(C)=O)n1	[C-]#Cc1csc(NC(C)=O)n1	310
C#Cc1csc([N]C(C)=O)n1	C#Cc1csc([N-]C(C)=O)n1	312
C#Cc1csc(NC([CH2])=O)n1	C#Cc1csc(NC([CH2-])=O)n1	231
[C]#Cc1csc(O)n1	[C-]#Cc1csc(O)n1	313
C#Cc1csc([O])n1	C#Cc1csc([O-])n1	281
[C]#Cc1csc(OC(C)=O)n1	[C-]#Cc1csc(OC(C)=O)n1	332